# Calculated tautomers (gas phase, 298.15 K, from a machine-learned potential, ±0.016 eV)

| tautomer A | tautomer B | ΔH (A to B) (eV) | ΔG (A to B) (eV) | B at equilibrium (%) |
| --- | --- | --- | --- | --- |
| C=NC[N+](=O)[O-] | C=NC=[N+]([O-])O | 0.274 | 0.322 | <1 |
| CC#CC=NCC(C)=O | C=C(O)CN=CC#CC | 0.430 | 0.459 | <1 |
| CC#CC=NCC(C)=O | CC#CC=NC=C(C)O | -0.021 | 0.008 | 42 |
| CC(=O)C=NCS | C=C(O)C=NCS | 0.213 | 0.258 | <1 |